# Reaction energies (calculated, gas phase, 298.15 K, ±0.6 kcal/mol)

reaction	ΔH (kcal/mol)	Gibbs energy of reaction (kcal/mol)
CC(=O)CC1C=CC=C1 + CO ⇌ COC(C)(O)CC1C=CC=C1	-7.5	6.6